Computed bond dissociation enthalpies (gas phase, 298.15 K, machine-learned potential, ±2 kJ/mol):

**CC(=O)Oc1cc(C(C)C)n[nH]1**

bond,radicals formed,bond dissociation enthalpy (kJ/mol)
C-C,[CH3] + CC(C)c1cc(O[C]=O)[nH]n1,402
C-O,C[C]=O + CC(C)c1cc([O])[nH]n1,274
C-O,CC([O])=O + CC(C)c1c[c][nH]n1,440
C-C,CC(=O)Oc1c[c]n[nH]1 + C[CH]C,448
C-C,C[CH]c1cc(OC(C)=O)[nH]n1 + [CH3],329
C-H,[CH2]C(=O)Oc1cc(C(C)C)n[nH]1 + [H],412
C-H,CC(=O)Oc1[c]c(C(C)C)n[nH]1 + [H],506
C-H,C[C](C)c1cc(OC(C)=O)[nH]n1 + [H],365
C-H,[CH2]C(C)c1cc(OC(C)=O)[nH]n1 + [H],426
N-H,CC(=O)OC1=CC(C(C)C)=N[N]1 + [H],416

**C=C(C)c1cnc[nH]1**

bond,radicals formed,bond dissociation enthalpy (kJ/mol)
C-C,C=[C]c1cnc[nH]1 + [CH3],401
C-C,C=[C]C + [c]1cnc[nH]1,515
C-H,[CH]=C(C)c1cnc[nH]1 + [H],466
C-H,[CH2]C(=C)c1cnc[nH]1 + [H],377
C-H,C=C(C)c1[c]nc[nH]1 + [H],490
C-H,C=C(C)c1cn[c][nH]1 + [H],488
N-H,C=C(C)C1=CN=C[N]1 + [H],377

**CC(=O)CC1CCCC1=O**

bond,radicals formed,bond dissociation enthalpy (kJ/mol)
C-C,[CH3] + O=[C]CC1CCCC1=O,358
C-C,C[C]=O + [CH2]C1CCCC1=O,356
C-C,[CH2]C(C)=O + O=C1[CH]CCC1,324
C-H,[CH2]C(=O)CC1CCCC1=O + [H],403
C-H,CC(=O)[CH]C1CCCC1=O + [H],389
C-H,CC(=O)C[C]1CCCC1=O + [H],372
C-H,CC(=O)CC1[CH]CCC1=O + [H],411
C-H,CC(=O)CC1C[CH]CC1=O + [H],411
C-H,CC(=O)CC1CC[CH]C1=O + [H],384

**O=CC1CC([N+](=O)[O-])CCC1=O**

bond,radicals formed,bond dissociation enthalpy (kJ/mol)
C-C,[CH]=O + O=C1[CH]CC([N+](=O)[O-])CC1,306
C-H,O=[C]C1CC([N+](=O)[O-])CCC1=O + [H],380
C-H,O=C[C]1CC([N+](=O)[O-])CCC1=O + [H],358
C-H,O=CC1[CH]C([N+](=O)[O-])CCC1=O + [H],412
C-H,O=CC1C[C]([N+](=O)[O-])CCC1=O + [H],392
C-H,O=CC1CC([N+](=O)[O-])[CH]CC1=O + [H],412
C-H,O=CC1CC([N+](=O)[O-])C[CH]C1=O + [H],379
C-N,O=CC1C[CH]CCC1=O + O=[N+][O-],254